Bond lengths and angles, computed (isolated molecules, atoms numbered as in the SMILES, hydrogens last)

C=CCC(=O)/C=C(/O)OC(C)=O:

bond: length (Å)
C1=C2: 1.332
C2-C3: 1.499
C3-C4: 1.520
C4=O5: 1.222
C4-C6: 1.459
C6=C7: 1.342
C7-O8: 1.337
C7-O9: 1.356
O9-C10: 1.401
C10-C11: 1.489
C10=O12: 1.189
C1-H13: 1.080
C1-H14: 1.082
C2-H15: 1.084
C3-H16: 1.089
C3-H17: 1.092
C6-H18: 1.079
O8-H19: 0.962
C11-H20: 1.088
C11-H21: 1.087
C11-H22: 1.084

angle: value (degrees)
C1-C2-C3: 124.3
C2-C3-C4: 111.5
C3-C4-O5: 120.6
C3-C4-C6: 115.3
O5-C4-C6: 124.1
C4-C6-C7: 123.5
C6-C7-O8: 121.8
C6-C7-O9: 125.1
O8-C7-O9: 113.0
C7-O9-C10: 117.5
O9-C10-C11: 109.7
O9-C10-O12: 122.0
C11-C10-O12: 128.3

CO/C(C[SiH3])=N/CN(C)C:

bond: length (Å)
C1-O2: 1.426
O2-C3: 1.347
C3-C4: 1.492
C4-Si5: 1.894
C3=N6: 1.273
N6-C7: 1.447
C7-N8: 1.460
N8-C9: 1.456
N8-C10: 1.452
C1-H11: 1.085
C1-H12: 1.087
C1-H13: 1.088
C4-H14: 1.088
C4-H15: 1.090
Si5-H16: 1.484
Si5-H17: 1.474
Si5-H18: 1.473
C7-H19: 1.095
C7-H20: 1.098
C9-H21: 1.087
C9-H22: 1.099
C9-H23: 1.089
C10-H24: 1.089
C10-H25: 1.099
C10-H26: 1.090

angle: value (degrees)
C1-O2-C3: 115.6
O2-C3-C4: 111.0
O2-C3-N6: 120.4
C4-C3-N6: 128.6
C3-C4-Si5: 112.0
C3-N6-C7: 115.8
N6-C7-N8: 111.7
C7-N8-C9: 110.5
C7-N8-C10: 110.5
C9-N8-C10: 110.4

COC(=O)c1[nH]nc(Br)c1CO:

bond: length (Å)
C1-O2: 1.436
O2-C3: 1.338
C3=O4: 1.209
C3-C5: 1.462
C5:N6: 1.355
N6:N7: 1.334
N7:C8: 1.330
C8-Br9: 1.863
C8:C10: 1.407
C10-C11: 1.498
C11-O12: 1.411
C10:C5: 1.386
C1-H13: 1.086
C1-H14: 1.083
C1-H15: 1.086
N6-H16: 1.004
C11-H17: 1.088
C11-H18: 1.094
O12-H19: 0.964

angle: value (degrees)
C1-O2-C3: 114.6
O2-C3-O4: 124.0
O2-C3-C5: 111.6
O4-C3-C5: 124.5
C3-C5-N6: 122.7
C3-C5-C10: 130.1
N6-C5-C10: 107.2
C5-N6-N7: 113.0
N6-N7-C8: 103.8
N7-C8-Br9: 120.0
N7-C8-C10: 113.4
Br9-C8-C10: 126.6
C8-C10-C11: 128.9
C8-C10-C5: 102.7